# Conformers, calculated (gas phase, atoms numbered as in the SMILES, hydrogens last, from a machine-learned potential, ±0.4 kJ/mol)

## O=C(CF)NCO

{"conformer": "1", "shape": "O1-C2-C3-F4 178°; O1-C2-N5-C6 -4°; C2-N5-C6-O7 -65°; N5-C6-O7-H13 69°", "energy_above_the_lowest_kj_per_mol": 0.0}
{"conformer": "2", "shape": "O1-C2-C3-F4 -22°; O1-C2-N5-C6 4°; C2-N5-C6-O7 67°; N5-C6-O7-H13 -70°", "energy_above_the_lowest_kj_per_mol": 20.3}
{"conformer": "3", "shape": "O1-C2-C3-F4 -180°; O1-C2-N5-C6 0°; C2-N5-C6-O7 179°; N5-C6-O7-H13 -179°", "energy_above_the_lowest_kj_per_mol": 21.9}
{"conformer": "4", "shape": "O1-C2-C3-F4 -138°; O1-C2-N5-C6 -178°; C2-N5-C6-O7 -92°; N5-C6-O7-H13 71°", "energy_above_the_lowest_kj_per_mol": 22.8}

13
O=C(CF)NCO conformer 1, 0.0 kJ/mol
O 1.06 0.83 0.92
C -0.04 0.52 0.51
C -1.24 1.39 0.84
F -2.40 0.90 0.26
N -0.28 -0.58 -0.23
C 0.84 -1.40 -0.63
O 1.71 -0.73 -1.51
H -1.05 2.39 0.46
H -1.36 1.42 1.92
H -1.19 -0.69 -0.66
H 1.36 -1.71 0.27
H 0.46 -2.27 -1.16
H 2.13 -0.04 -0.99

13
O=C(CF)NCO conformer 2, 20.3 kJ/mol
O 0.21 -1.28 0.94
C 0.58 -0.34 0.27
C 2.01 0.14 0.24
F 2.67 -0.27 1.37
N -0.26 0.32 -0.58
C -1.65 -0.06 -0.60
O -2.32 0.25 0.60
H 2.06 1.23 0.19
H 2.51 -0.28 -0.63
H -0.01 1.25 -0.87
H -2.15 0.50 -1.39
H -1.70 -1.12 -0.81
H -1.96 -0.35 1.27

13
O=C(CF)NCO conformer 3, 21.9 kJ/mol
O -0.46 -0.26 -1.83
C -0.71 0.03 -0.67
C -2.11 0.45 -0.27
F -2.20 0.75 1.08
N 0.20 0.01 0.32
C 1.56 -0.37 0.05
O 2.22 -0.24 1.29
H -2.79 -0.37 -0.49
H -2.39 1.32 -0.85
H -0.05 0.26 1.26
H 1.59 -1.39 -0.33
H 1.99 0.29 -0.71
H 3.14 -0.48 1.17

13
O=C(CF)NCO conformer 4, 22.8 kJ/mol
O 0.75 0.69 2.24
C 0.47 0.41 1.09
C 0.74 1.43 0.00
F -0.31 1.50 -0.92
N -0.04 -0.79 0.73
C -0.37 -1.25 -0.60
O -1.70 -1.00 -0.98
H 1.64 1.18 -0.55
H 0.84 2.40 0.48
H -0.30 -1.38 1.51
H 0.33 -0.80 -1.30
H -0.25 -2.32 -0.62
H -1.79 -0.06 -1.10

## CS(=O)(=O)/C=C\C=N

{"conformer": "1", "shape": "C1-S2-C5-C6 -111°; C5-C6-C7-N8 179°", "energy_above_the_lowest_kj_per_mol": 0.0}
{"conformer": "2", "shape": "C1-S2-C5-C6 180°; C5-C6-C7-N8 180°", "energy_above_the_lowest_kj_per_mol": 6.2}
{"conformer": "3", "shape": "C1-S2-C5-C6 104°; C5-C6-C7-N8 -177°", "energy_above_the_lowest_kj_per_mol": 8.9}
{"conformer": "4", "shape": "C1-S2-C5-C6 85°; C5-C6-C7-N8 -61°", "energy_above_the_lowest_kj_per_mol": 14.2}
{"conformer": "5", "shape": "C1-S2-C5-C6 180°; C5-C6-C7-N8 -180°", "energy_above_the_lowest_kj_per_mol": 15.4}

15
CS(=O)(=O)/C=C\C=N conformer 1, 0.0 kJ/mol
C 1.55 -1.51 0.91
S 0.38 -1.31 -0.40
O 0.84 -2.07 -1.52
O -0.92 -1.54 0.14
C 0.58 0.39 -0.82
C -0.29 1.38 -0.62
C -1.60 1.33 0.03
N -2.24 2.44 0.12
H 1.26 -0.88 1.75
H 2.54 -1.26 0.54
H 1.51 -2.56 1.18
H 1.52 0.57 -1.33
H -0.02 2.37 -0.97
H -1.97 0.38 0.40
H -3.13 2.29 0.59

15
CS(=O)(=O)/C=C\C=N conformer 2, 6.2 kJ/mol
C -0.37 2.34 -1.10
S 0.30 1.08 -0.06
O 1.66 0.85 -0.45
O 0.01 1.42 1.30
C -0.66 -0.33 -0.52
C -0.48 -1.53 0.04
C 0.50 -1.85 1.07
N 0.56 -3.05 1.51
H 0.20 3.24 -0.86
H -0.22 2.07 -2.14
H -1.42 2.48 -0.86
H -1.41 -0.15 -1.28
H -1.10 -2.36 -0.28
H 1.15 -1.05 1.42
H 1.28 -3.13 2.22

15
CS(=O)(=O)/C=C\C=N conformer 3, 8.9 kJ/mol
C 0.65 2.21 -0.06
S -0.26 1.09 0.95
O -1.33 1.81 1.57
O 0.69 0.37 1.76
C -1.00 0.01 -0.23
C -0.63 -1.24 -0.53
C 0.50 -2.01 -0.01
N 0.78 -3.19 -0.41
H 1.08 2.94 0.62
H 1.43 1.67 -0.59
H -0.03 2.70 -0.75
H -1.87 0.47 -0.70
H -1.24 -1.76 -1.26
H 1.13 -1.56 0.74
H 0.10 -3.50 -1.11

15
CS(=O)(=O)/C=C\C=N conformer 4, 14.2 kJ/mol
C 1.89 -0.52 -0.15
S 0.35 -1.39 -0.11
O -0.28 -1.25 -1.39
O 0.58 -2.69 0.44
C -0.61 -0.52 1.10
C -1.33 0.57 0.85
C -1.37 1.33 -0.42
N -0.32 1.88 -0.88
H 1.70 0.50 -0.47
H 2.34 -0.56 0.84
H 2.51 -1.06 -0.87
H -0.62 -1.01 2.06
H -1.98 0.94 1.64
H -2.35 1.41 -0.90
H -0.53 2.38 -1.74

## NCCNC[N+](=O)[O-]

{"conformer": "1", "shape": "H9-N1-C2-C3 176°; N1-C2-C3-N4 -65°; C2-C3-N4-C5 166°; C3-N4-C5-N6 65°; N4-C5-N6-O7 -156°", "energy_above_the_lowest_kj_per_mol": 0.0}
{"conformer": "2", "shape": "H9-N1-C2-C3 -89°; N1-C2-C3-N4 55°; C2-C3-N4-C5 167°; C3-N4-C5-N6 65°; N4-C5-N6-O7 27°", "energy_above_the_lowest_kj_per_mol": 3.4}
{"conformer": "3", "shape": "H9-N1-C2-C3 70°; N1-C2-C3-N4 -62°; C2-C3-N4-C5 -175°; C3-N4-C5-N6 -66°; N4-C5-N6-O7 155°", "energy_above_the_lowest_kj_per_mol": 3.9}
{"conformer": "4", "shape": "H9-N1-C2-C3 -69°; N1-C2-C3-N4 178°; C2-C3-N4-C5 177°; C3-N4-C5-N6 66°; N4-C5-N6-O7 -156°", "energy_above_the_lowest_kj_per_mol": 4.5}
{"conformer": "5", "shape": "H9-N1-C2-C3 53°; N1-C2-C3-N4 60°; C2-C3-N4-C5 72°; C3-N4-C5-N6 -76°; N4-C5-N6-O7 149°; hydrogen bond N1-H···O8 2.30 Å", "energy_above_the_lowest_kj_per_mol": 5.5}

17
NCCNC[N+](=O)[O-] conformer 1, 0.0 kJ/mol
N 0.69 -1.50 1.98
C 1.27 -1.30 0.66
C 0.75 -0.00 0.07
N -0.69 -0.10 -0.15
C -1.35 1.11 -0.39
N -0.93 1.81 -1.70
O -1.09 3.02 -1.75
O -0.49 1.11 -2.60
H 0.98 -2.39 2.36
H -0.31 -1.52 1.90
H 1.07 -2.11 -0.05
H 2.36 -1.23 0.75
H 0.92 0.80 0.79
H 1.29 0.24 -0.85
H -0.89 -0.77 -0.88
H -1.14 1.85 0.38
H -2.42 0.98 -0.51

17
NCCNC[N+](=O)[O-] conformer 2, 3.4 kJ/mol
N -0.06 2.25 0.92
C -0.68 1.05 1.47
C -0.66 -0.06 0.44
N 0.71 -0.28 -0.03
C 0.91 -1.46 -0.76
N 0.16 -1.52 -2.10
O -0.10 -0.46 -2.64
O -0.09 -2.63 -2.53
H 0.94 2.25 1.10
H -0.42 3.08 1.36
H -1.72 1.28 1.72
H -0.19 0.70 2.38
H -1.01 -0.99 0.89
H -1.33 0.19 -0.39
H 1.01 0.53 -0.55
H 0.57 -2.34 -0.22
H 1.95 -1.58 -1.05

17
NCCNC[N+](=O)[O-] conformer 3, 3.9 kJ/mol
N -2.44 0.07 0.82
C -1.92 -0.12 -0.53
C -0.42 -0.38 -0.62
N 0.33 0.76 -0.12
C 1.72 0.66 -0.27
N 2.37 -0.46 0.56
O 3.44 -0.90 0.15
O 1.80 -0.81 1.58
H -2.14 0.95 1.22
H -2.14 -0.67 1.44
H -2.44 -0.97 -0.98
H -2.17 0.76 -1.11
H -0.18 -1.30 -0.08
H -0.15 -0.52 -1.67
H 0.10 0.95 0.85
H 2.01 0.43 -1.30
H 2.24 1.56 0.07

17
NCCNC[N+](=O)[O-] conformer 4, 4.5 kJ/mol
N -2.68 0.29 0.93
C -1.27 0.13 1.30
C -0.47 -0.22 0.07
N 0.95 -0.33 0.40
C 1.78 -0.73 -0.65
N 1.87 0.29 -1.81
O 2.17 -0.15 -2.90
O 1.66 1.46 -1.54
H -2.80 1.11 0.36
H -3.25 0.41 1.75
H -0.84 1.03 1.76
H -1.19 -0.67 2.02
H -0.65 0.53 -0.72
H -0.81 -1.19 -0.32
H 1.29 0.52 0.83
H 2.81 -0.84 -0.34
H 1.43 -1.64 -1.13

## OOCc1ccco1

{"conformer": "1", "shape": "H9-O1-O2-C3 93°; O1-O2-C3-C4 -71°; O2-C3-C4-C5 98°", "energy_above_the_lowest_kj_per_mol": 0.0}
{"conformer": "2", "shape": "H9-O1-O2-C3 -85°; O1-O2-C3-C4 79°; O2-C3-C4-C5 105°", "energy_above_the_lowest_kj_per_mol": 3.7}
{"conformer": "3", "shape": "H9-O1-O2-C3 -118°; O1-O2-C3-C4 180°; O2-C3-C4-C5 99°", "energy_above_the_lowest_kj_per_mol": 4.9}
{"conformer": "4", "shape": "H9-O1-O2-C3 -118°; O1-O2-C3-C4 -70°; O2-C3-C4-C5 -4°", "energy_above_the_lowest_kj_per_mol": 9.2}

14
OOCc1ccco1 conformer 1, 0.0 kJ/mol
O -0.98 -2.43 -0.66
O 0.30 -2.05 -1.22
C 1.00 -1.35 -0.20
C 0.42 -0.01 0.09
C -0.43 0.45 1.04
C -0.67 1.83 0.74
C 0.06 2.09 -0.37
O 0.73 0.99 -0.78
H -1.53 -1.68 -0.94
H 1.01 -1.95 0.71
H 2.01 -1.25 -0.59
H -0.84 -0.13 1.85
H -1.29 2.52 1.28
H 0.21 2.98 -0.96

14
OOCc1ccco1 conformer 2, 3.7 kJ/mol
O 1.22 0.95 -2.37
O -0.18 1.17 -2.09
C -0.68 -0.03 -1.51
C -0.33 -0.18 -0.08
C -1.05 -0.05 1.06
C -0.14 -0.29 2.14
C 1.06 -0.54 1.57
O 0.97 -0.49 0.21
H 1.62 1.16 -1.52
H -1.76 0.06 -1.60
H -0.33 -0.88 -2.11
H -2.09 0.19 1.13
H -0.35 -0.28 3.20
H 2.03 -0.78 1.97

14
OOCc1ccco1 conformer 3, 4.9 kJ/mol
O 3.31 -0.32 -0.66
O 1.89 -0.09 -0.88
C 1.28 -0.31 0.39
C -0.17 -0.08 0.22
C -1.22 -0.91 0.03
C -2.38 -0.08 -0.08
C -1.94 1.19 0.04
O -0.59 1.22 0.23
H 3.66 0.56 -0.87
H 1.46 -1.34 0.70
H 1.70 0.38 1.12
H -1.17 -1.98 -0.02
H -3.40 -0.39 -0.24
H -2.43 2.15 0.03

14
OOCc1ccco1 conformer 4, 9.2 kJ/mol
O -1.18 2.04 1.13
O -0.95 2.07 -0.31
C -1.14 0.75 -0.77
C -0.05 -0.16 -0.31
C 1.10 0.03 0.37
C 1.72 -1.26 0.47
C 0.89 -2.12 -0.16
O -0.20 -1.47 -0.65
H -1.93 2.64 1.18
H -2.12 0.37 -0.45
H -1.14 0.84 -1.85
H 1.44 0.97 0.76
H 2.65 -1.50 0.95
H 0.93 -3.18 -0.35